Computed isomers (isolated molecules, 298.15 K):

C6H13N5 (±0.02 eV)

isomer	ΔH relative to the lowest isomer listed (eV)
CCN(C)c1nc(CN)n[nH]1	0.000
CC(C)n1nnc(N(C)C)n1	0.841

C15H23BN2O3S2 (±0.014 eV)

isomer	ΔH relative to the lowest isomer listed (eV)
CS[C@H]1CC[C@@H]2[C@H](CN[C@H]2CC(=O)c2cc(B(O)O)cs2)NC1	0.000
CS[C@H]1CC[C@H]2[C@@H](CN[C@@H]2CC(=O)c2cc(B(O)O)cs2)NC1	0.017
CS[C@H]1CC[C@H]2[C@H](CN[C@H]2CC(=O)c2cc(B(O)O)cs2)NC1	0.032
CS[C@H]1CC[C@H]2[C@@H](CC(=O)c3cc(B(O)O)cs3)NC[C@@H]2NC1	0.034

C9H15F3N2OSi (±0.011 eV)

isomer	ΔH relative to the lowest isomer listed (eV)
C[C@H]1C[C@@](C#N)(OC(F)(F)F)N1[Si](C)(C)C	0.000
C[C@H]1C[C@](C#N)(OC(F)(F)F)N1[Si](C)(C)C	0.008

C9H15N3O4S (±0.03 eV)

isomer	ΔH relative to the lowest isomer listed (eV)
CN[C@]1(C(=O)OC)[C@@H](C#N)CC[C@H]1S(N)(=O)=O	0.000
CS(=O)(=O)[C@H]1CNC[C@@H]1Cc1noc(CO)n1	1.176

C9H13NO2 (±0.02 eV)

isomer	ΔH relative to the lowest isomer listed (eV)
C=C(C)C[C@H](C)OC(=O)CC#N	0.000
N#CCCOC(=O)CC1CCC1	0.385
C=CC/C=N/OC(=O)CCC=C	2.340
C=C(C)CC(=O)O/N=C/C1CC1	2.416
C=CCCC(=O)O/N=C\C1CC1	2.530
O=C(CC1CC1)O/N=C/C1CC1	2.808

C10H9NO4 (±0.011 eV)

isomer	ΔH relative to the lowest isomer listed (eV)
O=C1O[C@H]([N+](=O)[O-])C[C@H]1c1ccccc1	0.000
O=C1O[C@H]([N+](=O)[O-])C[C@@H]1c1ccccc1	0.080